Calculated enthalpies of homolysis of O=NCCF (gas phase, 298.15 K, from a machine-learned potential, ±0.017 eV)

| bond | radicals formed | enthalpy of homolysis (eV) |
| --- | --- | --- |
| C-N | [N]=O + [CH2]CF | 1.701 |
| C-C | [CH2]N=O + [CH2]F | 2.645 |
| C-H | O=N[CH]CF + [H] | 3.061 |
| C-H | O=NC[CH]F + [H] | 4.245 |
| C-F | [CH2]CN=O + [F] | 4.777 |